Geometry and vibrations, calculated (gas phase, Å, at the energy minimum)

**CC(=O)C/C(O)=C/C(=O)Cc1ccc(Cl)cc1, C13H13ClO3**

30
CC(=O)C/C(O)=C/C(=O)Cc1ccc(Cl)cc1
O -2.841 1.661 -3.224
C 1.485 -1.945 0.758
C 0.575 -2.987 0.913
C 1.002 -3.040 3.268
H -0.861 -0.554 -0.935
C 1.912 -1.998 3.140
H 2.803 -1.273 -0.805
H 2.847 -0.637 1.776
C 1.205 0.097 -0.596
H -2.512 2.559 -0.195
C -0.743 1.546 -0.735
H -2.844 4.438 -1.952
C -0.214 0.293 -0.773
C -2.196 1.831 -0.942
C -2.440 2.389 -2.347
H -2.771 0.916 -0.845
Cl 0.709 -3.725 4.831
C 1.736 -1.319 -0.593
H -2.282 4.100 -3.608
C 0.328 -3.542 2.165
H 0.934 2.298 -0.437
H 0.054 -3.379 0.049
H -0.374 -4.353 2.285
C 2.146 -1.455 1.884
H 1.242 -1.902 -1.370
O -0.001 2.627 -0.536
C -2.157 3.848 -2.560
H 2.425 -1.622 4.013
O 1.982 1.043 -0.406
H -1.149 4.083 -2.222

Vibrational wavenumbers, cm⁻¹: 12, 18, 26, 37, 48, 99, 107, 141, 154, 190, 217, 254, 302, 330, 358, 387, 401, 409, 416, 474, 504, 525, 563, 595, 642, 661, 709, 731, 771, 786, 824, 827, 844, 871, 903, 926, 946, 962, 966, 979, 986, 1036, 1036, 1057, 1113, 1120, 1138, 1161, 1195, 1198, 1221, 1256, 1276, 1299, 1306, 1318, 1342, 1397, 1411, 1439, 1468, 1471, 1479, 1482, 1485, 1530, 1621, 1644, 1651, 1691, 1779, 3046, 3064, 3068, 3121, 3125, 3144, 3153, 3168, 3178, 3183, 3212, 3213, 3224
Zero-point energy: 146.4 kcal/mol
Entropy at 298.15 K (vibrations below 60 cm^-1 counted as 60): 550.9 J/(mol K)
Rotational constants (GHz): 0.904, 0.152, 0.145

**C[C@]1(F)CCCCOCC1, C8H15FO**

25
C[C@]1(F)CCCCOCC1
C 0.062 1.052 0.957
H -0.817 -2.809 -0.947
H 1.989 1.346 1.841
C -0.358 -0.887 -1.779
H -1.622 -1.969 1.243
O 0.954 -0.692 -1.277
C 1.367 0.659 -1.244
H -2.188 -1.721 -1.075
H -1.489 0.155 2.024
H -1.930 0.524 0.376
H 0.074 -1.693 0.959
H -0.432 1.850 -0.961
H 2.369 0.636 -0.819
C 0.471 1.573 -0.417
H 0.914 0.293 2.771
H 1.448 1.063 -2.259
C -1.128 -1.771 -0.816
H -0.868 0.071 -1.890
F -0.419 2.205 1.625
H 1.694 -0.314 1.302
C -1.135 0.096 0.994
H 1.024 2.501 -0.253
C -0.921 -1.383 0.647
H -0.302 -1.342 -2.771
C 1.240 0.558 1.767

Vibrational wavenumbers, cm⁻¹: 102, 134, 191, 227, 257, 274, 299, 318, 380, 393, 436, 446, 466, 550, 586, 716, 768, 834, 850, 879, 888, 950, 962, 998, 1006, 1050, 1063, 1089, 1120, 1133, 1163, 1209, 1220, 1239, 1276, 1292, 1314, 1319, 1338, 1373, 1391, 1395, 1402, 1414, 1421, 1430, 1484, 1486, 1490, 1497, 1504, 1510, 1521, 1535, 3001, 3026, 3030, 3036, 3047, 3050, 3054, 3068, 3081, 3084, 3090, 3105, 3109, 3127, 3142
Zero-point energy: 141.0 kcal/mol
Entropy at 298.15 K (vibrations below 60 cm^-1 counted as 60): 396.0 J/(mol K)
Rotational constants (GHz): 1.894, 1.149, 0.905

**CC/C=C(/Br)C1CC1, C7H11Br**

19
CC/C=C(/Br)C1CC1
C -0.675 -0.347 -1.249
H -1.453 -0.803 -1.850
H -2.936 1.130 -0.733
C 1.243 0.079 1.308
H 2.377 -0.627 -0.459
C 0.294 -1.132 -0.777
H 2.006 0.805 1.549
Br 0.269 -2.980 -1.270
H 0.234 0.381 1.541
H 0.103 1.506 -0.524
C 1.445 -0.764 0.076
H -2.130 2.564 -0.099
C -0.787 1.130 -1.023
H 0.774 -2.040 1.750
H 2.556 -1.657 1.777
H -2.015 1.027 0.762
C 1.570 -1.378 1.443
H -0.835 1.619 -1.998
C -2.040 1.487 -0.225

Vibrational wavenumbers, cm⁻¹: 58, 92, 118, 166, 194, 231, 279, 331, 362, 425, 563, 673, 782, 804, 829, 856, 885, 912, 945, 994, 1049, 1060, 1086, 1095, 1128, 1130, 1173, 1205, 1226, 1290, 1325, 1361, 1414, 1419, 1473, 1497, 1504, 1512, 1514, 1698, 3037, 3040, 3104, 3119, 3124, 3148, 3151, 3156, 3162, 3236, 3249
Zero-point energy: 101.8 kcal/mol
Entropy at 298.15 K (vibrations below 60 cm^-1 counted as 60): 405.3 J/(mol K)
Rotational constants (GHz): 1.817, 0.886, 0.640

**CC/C=C(\Br)C1CC1, C7H11Br**

19
CC/C=C(\Br)C1CC1
H 1.198 -0.252 2.517
H -1.015 -0.024 -2.358
C 1.322 -0.689 1.524
C 0.275 0.143 -0.632
C -1.066 2.068 -1.682
H 2.274 -0.338 1.131
H -2.058 1.407 0.186
C 0.206 -0.223 0.647
C -2.046 1.256 -0.882
Br 1.945 0.116 -1.557
H 1.511 -2.664 0.662
H -1.357 2.407 -2.663
H -0.415 2.733 -1.135
C 1.341 -2.214 1.639
H 2.131 -2.543 2.312
H -3.005 1.034 -1.322
H 0.392 -2.589 2.021
C -0.842 0.593 -1.486
H -0.790 -0.220 1.078

Vibrational wavenumbers, cm⁻¹: 26, 65, 108, 174, 192, 219, 258, 351, 466, 474, 531, 602, 784, 791, 834, 856, 879, 910, 949, 1002, 1051, 1055, 1083, 1092, 1131, 1162, 1166, 1202, 1227, 1284, 1319, 1362, 1405, 1412, 1471, 1496, 1506, 1513, 1513, 1711, 3038, 3048, 3100, 3119, 3124, 3148, 3150, 3156, 3164, 3238, 3250
Zero-point energy: 101.7 kcal/mol
Entropy at 298.15 K (vibrations below 60 cm^-1 counted as 60): 407.4 J/(mol K)
Rotational constants (GHz): 1.543, 1.073, 0.678